**Computed enthalpies of homolysis (gas phase, 298.15 K, some bonds left out, machine-learned potential, ±0.5 kcal/mol)**

NCCC(O)CBr

bond: radicals formed, enthalpy of homolysis (kcal/mol)
O-H: NCCC([O])CBr + [H], 108.8
C-H: NC[CH]C(O)CBr + [H], 101.5
N-H: [NH]CCC(O)CBr + [H], 100.5
C-H: NCCC(O)[CH]Br + [H], 99.9
C-O: NCC[CH]CBr + [OH], 95.5
C-H: N[CH]CC(O)CBr + [H], 92.8
C-N: [NH2] + [CH2]CC(O)CBr, 88.1
C-C: [CH2]CN + O[CH]CBr, 86.4
C-C: NCC[CH]O + [CH2]Br, 85.8
C-H: NCC[C](O)CBr + [H], 85.5
C-C: [CH2]N + [CH2]C(O)CBr, 85.5
C-Br: [CH2]C(O)CCN + [Br], 72.5

O=C1CC(O)CN1CO

O-H: [O]CN1CC(O)CC1=O + [H], 106.9
O-H: [O]C1CC(=O)N(CO)C1 + [H], 106.4
C-H: O=C1[CH]C(O)CN1CO + [H], 96.7
C-N: O=C1CC(O)C[N]1 + [CH2]O, 96.5
C-H: O=C1C[C](O)CN1CO + [H], 95.5
C-O: O=C1C[CH]CN1CO + [OH], 93.9
C-H: O=C1CC(O)[CH]N1CO + [H], 93.8
C-H: O=C1CC(O)CN1[CH]O + [H], 91.8
C-O: [CH2]N1CC(O)CC1=O + [OH], 91.3

OB(O)PCF

B-O: [OH] + O[B]PCF, 148.0
C-F: [CH2]PB(O)O + [F], 105.7
C-H: OB(O)P[CH]F + [H], 96.4
B-P: O[B]O + FC[PH], 85.3
P-H: OB(O)[P]CF + [H], 83.1
C-P: OB(O)[PH] + [CH2]F, 72.2

CN(CF)C(=O)CC=O

C-F: [CH2]N(C)C(=O)CC=O + [F], 108.3
C-H: CN([CH]F)C(=O)CC=O + [H], 99.4
C-N: C[N]C(=O)CC=O + [CH2]F, 96.0
C-H: [CH2]N(CF)C(=O)CC=O + [H], 95.7
C-N: C[N]CF + O=[C]CC=O, 92.6
C-H: CN(CF)C(=O)[CH]C=O + [H], 91.2
C-N: [CH3] + O=CCC(=O)[N]CF, 91.0
C-H: CN(CF)C(=O)C[C]=O + [H], 89.5
C-C: [CH2]C(=O)N(C)CF + [CH]=O, 78.6
C-C: CN([C]=O)CF + [CH2]C=O, 77.6